## Electron affinities of radicals (computed, isolated molecules, 298.15 K, from a machine-learned potential, ±2 kJ/mol)

radical: anion, electron affinity (kJ/mol)
- COC([NH])(C#N)CN: COC([NH-])(C#N)CN, 224
- COC(N)(C#N)C[NH]: COC(N)(C#N)C[NH-], 164
- [NH]S(=O)(=O)c1ncon1: [NH-]S(=O)(=O)c1ncon1, 377
- C=CC1NC(Cl)CCC1(C(=O)[N]CNC)C(=O)OC: C=CC1NC(Cl)CCC1(C(=O)[N-]CNC)C(=O)OC, 337
- COC(=O)c1cc(C[O])ccc1C(N)=O: COC(=O)c1cc(C[O-])ccc1C(N)=O, 243
- COC(=O)c1cc(CO)ccc1C([NH])=O: COC(=O)c1cc(CO)ccc1C([NH-])=O, 326